**Bonds broken and formed (computed, gas phase, 298.15 K, bond dissociation enthalpies in kJ/mol, ±3 kJ/mol)**

CC(=O)NCNc1cccc(C(=O)O)c1 + [H][H] → O=CO + CC(=O)NCNc1ccccc1: ΔH 1.7 kJ/mol
  broken: C-C in CC(=O)NCNc1cccc(C(=O)O)c1 447.6, H-H in [H][H] 435.4
  formed: C-H in O=CO 411.6, C-H in CC(=O)NCNc1ccccc1 469.7